Enthalpies of isomers of C9H16OS (calculated, isolated molecules, 298.15 K, ±0.9 kJ/mol):

| isomer | relative enthalpy (kJ/mol) |
| --- | --- |
| C1CC[C@H]2CSCC[C@H]2OC1 | 0.0 |
| C1CC[C@H]2CSCC[C@@H]2OC1 | 1.1 |